**Reaction enthalpies from bond strengths, computed (isolated molecules, 298.15 K, bond dissociation enthalpies in kJ/mol, machine-learned potential, ±2 kJ/mol)**

O=CC(CO)CO + chlorine (ClCl) → hydrogen chloride (Cl) + O=CC(Cl)(CO)CO
Broken: H-C in O=CC(CO)CO 385.1, Cl-Cl in chlorine (ClCl) 242.0
Formed: H-Cl in hydrogen chloride (Cl) 431.1, C-Cl in O=CC(Cl)(CO)CO 322.2
ΔH = 627.1 - 753.3 = -126.2 kJ/mol